**Calculated electron affinities of radicals (gas phase, 298.15 K, machine-learned potential, ±0.4 kcal/mol)**

radical	anion	electron affinity (kcal/mol)
CCC1=N[N]C=C1	CCc1cc[n-]n1	64.4
CCC1=CC=N[N]1	CCc1ccn[n-]1	64.4
CN(C)C1=CC(C(C)(C)C)=N[N]1	CN(C)c1cc(C(C)(C)C)n[n-]1	48.1